# Conformers, computed (isolated molecules, atoms numbered as in the SMILES, hydrogens last, ±0.1 kcal/mol)

## CC(=O)N[C@@H](O[C@@]12CCCC[C@@H]1CCC2)c1ncon1

conformer: shape | relative energy (kcal/mol)
1: C1-C2-N4-C5 178°; C2-N4-C5-O6 122°; N4-C5-O6-C7 -103°; C5-O6-C7-C8 59°; N4-C5-C16-N17 171°; O6 on C7 equatorial; C15 on C7 axial; C13 on C12 equatorial | 0.00
2: C1-C2-N4-C5 174°; C2-N4-C5-O6 121°; N4-C5-O6-C7 -104°; C5-O6-C7-C8 66°; N4-C5-C16-N17 172°; O6 on C7 axial; C15 on C7 equatorial; C13 on C12 axial | 0.53
3: C1-C2-N4-C5 -168°; C2-N4-C5-O6 87°; N4-C5-O6-C7 -140°; C5-O6-C7-C8 72°; N4-C5-C16-N17 119°; O6 on C7 equatorial; C15 on C7 axial; C13 on C12 equatorial | 2.12
4: C1-C2-N4-C5 -173°; C2-N4-C5-O6 85°; N4-C5-O6-C7 -168°; C5-O6-C7-C8 -90°; N4-C5-C16-N17 138°; O6 on C7 equatorial; C15 on C7 axial; C13 on C12 equatorial | 3.31
5: C1-C2-N4-C5 17°; C2-N4-C5-O6 74°; N4-C5-O6-C7 -179°; C5-O6-C7-C8 -90°; N4-C5-C16-N17 -46°; O6 on C7 equatorial; C15 on C7 axial; C13 on C12 equatorial | 4.18

## CC(=O)N[C@@H](O[C@]12CCCC[C@@H]1CCC2)c1ncon1

1: C1-C2-N4-C5 179°; C2-N4-C5-O6 116°; N4-C5-O6-C7 -112°; C5-O6-C7-C8 -70°; N4-C5-C16-N17 -48°; O6 on C7 axial; C15 on C7 equatorial; C13 on C12 equatorial | 0.00
2: C1-C2-N4-C5 178°; C2-N4-C5-O6 125°; N4-C5-O6-C7 -102°; C5-O6-C7-C8 -77°; N4-C5-C16-N17 166°; O6 on C7 axial; C15 on C7 equatorial; C13 on C12 equatorial | 0.34
3: C1-C2-N4-C5 -168°; C2-N4-C5-O6 92°; N4-C5-O6-C7 -136°; C5-O6-C7-C8 -67°; N4-C5-C16-N17 136°; O6 on C7 axial; C15 on C7 equatorial; C13 on C12 equatorial | 1.30
4: C1-C2-N4-C5 -171°; C2-N4-C5-O6 83°; N4-C5-O6-C7 -170°; C5-O6-C7-C8 -92°; N4-C5-C16-N17 136°; O6 on C7 axial; C15 on C7 equatorial; C13 on C12 equatorial | 2.70
5: C1-C2-N4-C5 -8°; C2-N4-C5-O6 145°; N4-C5-O6-C7 -105°; C5-O6-C7-C8 -71°; N4-C5-C16-N17 -55°; O6 on C7 axial; C15 on C7 equatorial; C13 on C12 equatorial | 3.81

## CC(=O)N[C@@H](O[C@]12CCCC[C@H]1CCC2)c1ncon1

1: C1-C2-N4-C5 174°; C2-N4-C5-O6 124°; N4-C5-O6-C7 -105°; C5-O6-C7-C8 -70°; N4-C5-C16-N17 171°; O6 on C7 equatorial; C15 on C7 axial; C13 on C12 equatorial | 0.00
2: C1-C2-N4-C5 173°; C2-N4-C5-O6 127°; N4-C5-O6-C7 -101°; C5-O6-C7-C8 56°; N4-C5-C16-N17 168°; O6 on C7 equatorial; C15 on C7 axial; C13 on C12 equatorial | 0.03
3: C1-C2-N4-C5 175°; C2-N4-C5-O6 124°; N4-C5-O6-C7 -105°; C5-O6-C7-C8 -70°; N4-C5-C16-N17 171°; O6 on C7 equatorial; C15 on C7 axial; C13 on C12 equatorial | 0.06
4: C1-C2-N4-C5 176°; C2-N4-C5-O6 123°; N4-C5-O6-C7 -103°; C5-O6-C7-C8 174°; N4-C5-C16-N17 169°; O6 on C7 axial; C15 on C7 equatorial; C13 on C12 axial | 0.82
5: C1-C2-N4-C5 176°; C2-N4-C5-O6 122°; N4-C5-O6-C7 -103°; C5-O6-C7-C8 61°; N4-C5-C16-N17 173° | 3.45